**Bonds broken and formed, calculated (isolated molecules, 298.15 K, bond dissociation enthalpies in kcal/mol, machine-learned potential, ±0.4 kcal/mol)**

NC(=O)C=CBr + water (O) → NC(=O)O + C=CBr: ΔH -3.1 kcal/mol
  broken: C-C in NC(=O)C=CBr 97.6, O-H in water (O) 118.6
  formed: C-O in NC(=O)O 109.2, C-H in C=CBr 110.1